# Calculated enthalpies of isomers (isolated molecules, 298.15 K, ±1.7 kJ/mol)

## C7H9FN2O2

| isomer | enthalpy above the lowest of these (kJ/mol) |
| --- | --- |
| CCOc1cnc(O)c(F)c1N | 0.0 |
| N[C@H](C(=O)NCF)c1ccco1 | 12.4 |

## C11H8BrF3O2

| isomer | enthalpy above the lowest of these (kJ/mol) |
| --- | --- |
| O=C(/C=C\[C@H](O)Br)c1ccc(C(F)(F)F)cc1 | 0.0 |
| O=C(/C=C/[C@H](O)Br)c1ccc(C(F)(F)F)cc1 | 1.7 |